Calculated conformers of c1n[nH]cc1O[C@@H]1CC[C@H]2CCCC[C@@H]2C1 (gas phase, atoms numbered as in the SMILES, hydrogens last, ±0.1 kcal/mol):

conformer	shape	energy above the lowest (kcal/mol)
1	C4-C5-O6-C7 4°; C5-O6-C7-C8 -161°; O6 on C7 equatorial; C11 on C10 equatorial; C14 on C15 equatorial; C9 on C10 equatorial; C16 on C15 equatorial	0.00
2	C4-C5-O6-C7 -3°; C5-O6-C7-C8 -78°; O6 on C7 equatorial; C11 on C10 equatorial; C14 on C15 equatorial; C9 on C10 equatorial; C16 on C15 equatorial	0.04
3	C4-C5-O6-C7 -176°; C5-O6-C7-C8 -163°; O6 on C7 equatorial; C11 on C10 equatorial; C14 on C15 equatorial; C9 on C10 equatorial; C16 on C15 equatorial	0.07
4	C4-C5-O6-C7 116°; C5-O6-C7-C8 -75°; O6 on C7 equatorial; C11 on C10 equatorial; C14 on C15 equatorial; C9 on C10 equatorial; C16 on C15 equatorial	0.68
5	C4-C5-O6-C7 -95°; C5-O6-C7-C8 64°; O6 on C7 equatorial; C11 on C10 equatorial; C14 on C15 equatorial; C9 on C10 equatorial; C16 on C15 equatorial	1.89